Calculated geometry (isolated molecules, Å, at the energy minimum)

40
C13H19Cl2N5O
H -0.132 2.097 2.225
H 2.923 0.031 0.706
C 1.003 -1.301 -2.008
C -0.466 -2.031 -0.049
N 4.096 2.009 3.004
H 0.509 0.445 0.375
H -2.435 0.686 -0.213
C 2.959 0.563 1.649
H -1.300 2.015 0.920
H 0.151 -0.499 3.247
H -2.559 1.896 -3.644
Cl -2.386 -0.958 -3.917
N -1.196 -0.340 -1.535
C -0.841 1.441 1.723
O 1.889 -0.912 -1.268
H 0.534 -2.238 0.317
C 3.104 1.870 3.869
H 2.083 -1.313 -3.734
N 2.002 1.118 3.732
H -0.891 -2.319 -2.169
H -1.065 -2.934 0.034
H 0.430 -1.816 -3.920
C -1.145 -0.871 0.700
C -1.538 0.240 -2.775
C -0.146 0.182 1.209
H -1.925 2.199 -2.018
C -2.413 1.464 -2.659
H -1.617 1.182 2.446
C -2.034 -0.301 -0.397
Cl -3.545 -1.351 -0.561
H -0.628 0.453 -3.328
H 1.075 -1.406 2.044
H -1.753 -1.227 1.533
N 1.181 -1.498 -3.334
C -0.416 -1.582 -1.516
C 0.728 -0.411 2.325
C 1.926 0.444 2.595
H -3.386 1.206 -2.247
N 4.018 1.330 1.853
H 3.203 2.432 4.788
SMILES: C[C@@H](Cc1cnncn1)[C@@H]1C[C@H](C(N)=O)N([C@H](C)Cl)[C@H]1Cl

39
C16H16N6O
C 2.636 -1.398 -0.024
C -2.848 2.447 -0.096
N 0.301 2.078 1.165
H -0.563 -0.298 -2.047
C 2.505 -2.565 -0.794
H 4.006 -2.754 -2.290
C -1.454 0.145 -1.606
O 1.544 2.774 -0.438
C 3.847 -3.052 -1.251
H -3.021 -0.341 1.817
H 4.979 -2.910 0.585
H -2.263 -0.581 -1.656
N 0.254 -2.492 -0.542
H -5.682 2.996 1.677
H -0.687 -0.443 1.719
C -3.992 3.090 0.352
C -3.280 0.616 1.391
N 0.647 1.932 -1.017
C -1.220 0.529 -0.141
C -4.431 1.260 1.840
C -0.093 1.513 -0.040
N 1.337 -3.113 -1.047
H 5.776 -2.108 -0.761
H -5.040 0.790 2.599
H -4.259 4.055 -0.056
H 3.939 -4.134 -1.200
C -4.791 2.496 1.324
N 1.590 -0.784 0.477
C 4.076 -1.008 0.102
H 4.282 -0.195 -0.599
H -1.729 1.017 -2.194
H 4.323 -0.652 1.100
H -1.645 -1.448 0.607
N 1.274 2.826 0.932
C 0.414 -1.384 0.172
C -2.476 1.200 0.416
C 4.810 -2.303 -0.304
C -0.835 -0.726 0.677
H -2.231 2.922 -0.849
SMILES: C[C@](Cc1nnc2c(n1)CCC2)(c1ccccc1)c1nnon1